Isomers of C10H9F3N4O4S2, computed (isolated molecules, 298.15 K, ±1 kcal/mol)

| isomer | ΔH relative to the lowest isomer listed (kcal/mol) |
| --- | --- |
| O=C(Oc1ncns1)[C@@]12C[C@@H]([N+](=O)[O-])N[C@@H]1CS[C@H]2C(F)(F)F | 10.0 |
| CO[C@@]1(OC(F)(F)F)C[C@@H]1NS(=O)(=O)c1cnc2cnsc2n1 | 6.2 |
| CCOc1cncc(OC(F)(F)F)c1S(=O)(=O)Nc1nncs1 | 0.0 |